Computed vibrations of CC(C)(C)[C@@H]1CC[C@@H]2NCO[C@H]2[C@@H](C(F)(F)F)C1, C13H22F3NO (isolated molecules, harmonic)

Harmonic vibrations (cm^-1): 39, 51, 65, 83, 122, 139, 175, 200, 210, 231, 250, 253, 261, 271, 296, 300, 312, 335, 376, 393, 424, 446, 452, 487, 507, 532, 541, 567, 631, 650, 714, 734, 773, 789, 827, 850, 886, 905, 942, 950, 952, 959, 961, 965, 1002, 1020, 1044, 1046, 1057, 1067, 1078, 1116, 1119, 1136, 1161, 1170, 1173, 1196, 1212, 1230, 1239, 1254, 1260, 1280, 1294, 1296, 1314, 1331, 1340, 1354, 1361, 1376, 1387, 1391, 1403, 1404, 1405, 1410, 1422, 1433, 1454, 1478, 1486, 1488, 1492, 1496, 1500, 1512, 1518, 1522, 1531, 1539, 3000, 3022, 3028, 3029, 3032, 3038, 3041, 3051, 3054, 3064, 3075, 3093, 3099, 3101, 3102, 3106, 3108, 3113, 3120, 3129, 3138, 3488
Zero-point energy: 218.2 kcal/mol
Entropy at 298.15 K (vibrations below 60 cm^-1 counted as 60): 549.7 J/(mol K)
Rotational constants (GHz): 0.627, 0.332, 0.254